Tautomeric equilibria, calculated (isolated molecules, 298.15 K, ±1.2 kJ/mol):

tautomer A,tautomer B,ΔH (A to B) (kJ/mol),ΔG (A to B) (kJ/mol),B at equilibrium (%)
CC1CN=C1O,CC1CNC1=O,-66.3,-68.3,>99
CC1=C(O)NC1,CC1CNC1=O,-129.8,-129.3,>99